# Acidities (computed, isolated molecules, 298.15 K, from a machine-learned potential, ±0.4 kcal/mol)

## NNC1CCNCC1

| ion formed | atom | deprotonation enthalpy (kcal/mol) |
| --- | --- | --- |
| NNC1CC[N-]CC1 | N | 386.5 |
| N[N-]C1CCNCC1 | N | 389.8 |
| [NH-]NC1CCNCC1 | N | 391.9 |

## CSCNCCN

| ion formed | atom | deprotonation enthalpy (kcal/mol) |
| --- | --- | --- |
| CSCNCC[NH-] | N | 386.8 |